Bond dissociation enthalpies, calculated (isolated molecules, 298.15 K, ±0.5 kcal/mol)

**CC(=O)CC(=O)N(C)CC(C)=O**

bond: radicals formed; bond dissociation enthalpy (kcal/mol)
C-C: methyl radical ([CH3]) + CC(=O)CN(C)C(=O)C[C]=O; 87.4
C-C: acetyl radical (C[C]=O) + [CH2]C(=O)N(C)CC(C)=O; 81.7
C-C: [CH2]C(C)=O + CC(=O)CN(C)[C]=O; 82.5
C-N: CC(=O)C[C]=O + C[N]CC(C)=O; 94.5
C-N: CC(=O)C[N]C(=O)CC(C)=O + methyl radical ([CH3]); 91.9
C-N: C[N]C(=O)CC(C)=O + [CH2]C(C)=O; 87.1
C-C: [CH2]N(C)C(=O)CC(C)=O + acetyl radical (C[C]=O); 78.0
C-C: CC(=O)CC(=O)N(C)C[C]=O + methyl radical ([CH3]); 86.4
C-H: [CH2]C(=O)CC(=O)N(C)CC(C)=O + hydrogen atom ([H]); 96.4
C-H: CC(=O)[CH]C(=O)N(C)CC(C)=O + hydrogen atom ([H]); 94.7
C-H: [CH2]N(CC(C)=O)C(=O)CC(C)=O + hydrogen atom ([H]); 93.8
C-H: CC(=O)[CH]N(C)C(=O)CC(C)=O + hydrogen atom ([H]); 88.3
C-H: [CH2]C(=O)CN(C)C(=O)CC(C)=O + hydrogen atom ([H]); 97.0

**CC(=O)CC(=O)N(C)CC(C)C**

C-C: methyl radical ([CH3]) + CC(C)CN(C)C(=O)C[C]=O; 87.0
C-C: acetyl radical (C[C]=O) + [CH2]C(=O)N(C)CC(C)C; 80.7
C-C: [CH2]C(C)=O + CC(C)CN(C)[C]=O; 79.9
C-N: CC(=O)C[C]=O + C[N]CC(C)C; 92.4
C-N: CC(=O)CC(=O)[N]CC(C)C + methyl radical ([CH3]); 90.7
C-N: C[N]C(=O)CC(C)=O + [CH2]C(C)C; 92.1
C-C: [CH2]N(C)C(=O)CC(C)=O + isopropyl radical (C[CH]C); 81.7
C-C: C[CH]CN(C)C(=O)CC(C)=O + methyl radical ([CH3]); 88.6
C-H: [CH2]C(=O)CC(=O)N(C)CC(C)C + hydrogen atom ([H]); 96.0
C-H: CC(=O)[CH]C(=O)N(C)CC(C)C + hydrogen atom ([H]); 93.7
C-H: [CH2]N(CC(C)C)C(=O)CC(C)=O + hydrogen atom ([H]); 92.5
C-H: CC(=O)CC(=O)N(C)[CH]C(C)C + hydrogen atom ([H]); 95.3
C-H: C[C](C)CN(C)C(=O)CC(C)=O + hydrogen atom ([H]); 96.7
C-H: [CH2]C(C)CN(C)C(=O)CC(C)=O + hydrogen atom ([H]); 101.8

**CC(=O)CC(=O)N(C)CC(F)(F)F**

C-C: methyl radical ([CH3]) + CN(CC(F)(F)F)C(=O)C[C]=O; 86.6
C-C: acetyl radical (C[C]=O) + [CH2]C(=O)N(C)CC(F)(F)F; 80.3
C-C: [CH2]C(C)=O + CN([C]=O)CC(F)(F)F; 81.0
C-N: CC(=O)C[C]=O + C[N]CC(F)(F)F; 92.1
C-N: CC(=O)CC(=O)[N]CC(F)(F)F + methyl radical ([CH3]); 91.9
C-N: C[N]C(=O)CC(C)=O + [CH2]C(F)(F)F; 91.8
C-C: [CH2]N(C)C(=O)CC(C)=O + F[C](F)F; 91.7
C-F: CC(=O)CC(=O)N(C)C[C](F)F + fluorine atom ([F]); 127.2
C-H: [CH2]C(=O)CC(=O)N(C)CC(F)(F)F + hydrogen atom ([H]); 96.2
C-H: CC(=O)[CH]C(=O)N(C)CC(F)(F)F + hydrogen atom ([H]); 94.6
C-H: [CH2]N(CC(F)(F)F)C(=O)CC(C)=O + hydrogen atom ([H]); 94.2
C-H: CC(=O)CC(=O)N(C)[CH]C(F)(F)F + hydrogen atom ([H]); 95.5

**CC(=O)CC(=O)N(C)CCc1ccccc1**

C-C: methyl radical ([CH3]) + CN(CCc1ccccc1)C(=O)C[C]=O; 86.7
C-C: acetyl radical (C[C]=O) + [CH2]C(=O)N(C)CCc1ccccc1; 81.0
C-C: [CH2]C(C)=O + CN([C]=O)CCc1ccccc1; 80.6
C-N: CC(=O)C[C]=O + C[N]CCc1ccccc1; 94.1
C-N: CC(=O)CC(=O)[N]CCc1ccccc1 + methyl radical ([CH3]); 89.9
C-N: C[N]C(=O)CC(C)=O + [CH2]Cc1ccccc1; 93.8
C-C: [CH2]N(C)C(=O)CC(C)=O + benzyl radical ([CH2]c1ccccc1); 72.6
C-C: [CH2]CN(C)C(=O)CC(C)=O + phenyl radical ([c]1ccccc1); 105.3
C-H: [CH2]C(=O)CC(=O)N(C)CCc1ccccc1 + hydrogen atom ([H]); 96.4
C-H: CC(=O)[CH]C(=O)N(C)CCc1ccccc1 + hydrogen atom ([H]); 92.6
C-H: [CH2]N(CCc1ccccc1)C(=O)CC(C)=O + hydrogen atom ([H]); 92.4
C-H: CC(=O)CC(=O)N(C)[CH]Cc1ccccc1 + hydrogen atom ([H]); 95.6
C-H: CC(=O)CC(=O)N(C)C[CH]c1ccccc1 + hydrogen atom ([H]); 89.6
C-H: CC(=O)CC(=O)N(C)CCc1[c]cccc1 + hydrogen atom ([H]); 112.5
C-H: CC(=O)CC(=O)N(C)CCc1c[c]ccc1 + hydrogen atom ([H]); 112.7
C-H: CC(=O)CC(=O)N(C)CCc1cc[c]cc1 + hydrogen atom ([H]); 112.9

**CC(=O)CC(=O)N(C)CCl**

C-C: methyl radical ([CH3]) + CN(CCl)C(=O)C[C]=O; 86.7
C-C: acetyl radical (C[C]=O) + [CH2]C(=O)N(C)CCl; 80.6
C-C: [CH2]C(C)=O + CN([C]=O)CCl; 81.4
C-N: CC(=O)C[C]=O + C[N]CCl; 93.9
C-N: CC(=O)CC(=O)[N]CCl + methyl radical ([CH3]); 95.0
C-N: C[N]C(=O)CC(C)=O + [CH2]Cl; 91.7
C-Cl: [CH2]N(C)C(=O)CC(C)=O + chlorine atom ([Cl]); 79.2
C-H: [CH2]C(=O)CC(=O)N(C)CCl + hydrogen atom ([H]); 96.2
C-H: CC(=O)[CH]C(=O)N(C)CCl + hydrogen atom ([H]); 94.6
C-H: [CH2]N(CCl)C(=O)CC(C)=O + hydrogen atom ([H]); 95.4
C-H: CC(=O)CC(=O)N(C)[CH]Cl + hydrogen atom ([H]); 96.8

**CC(=O)CC(=O)N(C)CF**

C-C: methyl radical ([CH3]) + CN(CF)C(=O)C[C]=O; 86.4
C-C: acetyl radical (C[C]=O) + [CH2]C(=O)N(C)CF; 80.3
C-C: [CH2]C(C)=O + CN([C]=O)CF; 80.5
C-N: CC(=O)C[C]=O + C[N]CF; 93.5
C-N: CC(=O)CC(=O)[N]CF + methyl radical ([CH3]); 93.8
C-N: C[N]C(=O)CC(C)=O + [CH2]F; 97.1
C-F: [CH2]N(C)C(=O)CC(C)=O + fluorine atom ([F]); 109.4
C-H: [CH2]C(=O)CC(=O)N(C)CF + hydrogen atom ([H]); 96.1
C-H: CC(=O)[CH]C(=O)N(C)CF + hydrogen atom ([H]); 94.3
C-H: [CH2]N(CF)C(=O)CC(C)=O + hydrogen atom ([H]); 95.2
C-H: CC(=O)CC(=O)N(C)[CH]F + hydrogen atom ([H]); 98.5

**CC(=O)CC(=O)N(C)CN**

C-C: methyl radical ([CH3]) + CN(CN)C(=O)C[C]=O; 86.2
C-C: acetyl radical (C[C]=O) + [CH2]C(=O)N(C)CN; 81.1
C-C: [CH2]C(C)=O + CN([C]=O)CN; 80.6
C-N: CC(=O)C[C]=O + C[N]CN; 92.8
C-N: CC(=O)CC(=O)[N]CN + methyl radical ([CH3]); 89.8
C-N: C[N]C(=O)CC(C)=O + [CH2]N; 87.8
C-N: [CH2]N(C)C(=O)CC(C)=O + amino radical ([NH2]); 82.5
C-H: [CH2]C(=O)CC(=O)N(C)CN + hydrogen atom ([H]); 96.3
C-H: CC(=O)[CH]C(=O)N(C)CN + hydrogen atom ([H]); 95.0
C-H: [CH2]N(CN)C(=O)CC(C)=O + hydrogen atom ([H]); 92.6
C-H: CC(=O)CC(=O)N(C)[CH]N + hydrogen atom ([H]); 90.3
N-H: CC(=O)CC(=O)N(C)C[NH] + hydrogen atom ([H]); 101.7

**CC(=O)CC(=O)N(C)CNC(C)=O**

C-C: methyl radical ([CH3]) + CC(=O)NCN(C)C(=O)C[C]=O; 86.4
C-C: acetyl radical (C[C]=O) + [CH2]C(=O)N(C)CNC(C)=O; 80.5
C-C: [CH2]C(C)=O + CC(=O)NCN(C)[C]=O; 81.8
C-N: CC(=O)C[C]=O + C[N]CNC(C)=O; 95.4
C-N: CC(=O)CC(=O)[N]CNC(C)=O + methyl radical ([CH3]); 94.8
C-N: C[N]C(=O)CC(C)=O + [CH2]NC(C)=O; 89.7
C-N: [CH2]N(C)C(=O)CC(C)=O + CC([NH])=O; 93.4
C-N: CC(=O)CC(=O)N(C)C[NH] + acetyl radical (C[C]=O); 99.1
C-C: CC(=O)CC(=O)N(C)CN[C]=O + methyl radical ([CH3]); 89.1
C-H: [CH2]C(=O)CC(=O)N(C)CNC(C)=O + hydrogen atom ([H]); 96.9
C-H: CC(=O)[CH]C(=O)N(C)CNC(C)=O + hydrogen atom ([H]); 94.8
C-H: [CH2]N(CNC(C)=O)C(=O)CC(C)=O + hydrogen atom ([H]); 94.4
C-H: CC(=O)CC(=O)N(C)[CH]NC(C)=O + hydrogen atom ([H]); 92.1
N-H: CC(=O)CC(=O)N(C)C[N]C(C)=O + hydrogen atom ([H]); 110.8
C-H: [CH2]C(=O)NCN(C)C(=O)CC(C)=O + hydrogen atom ([H]); 99.2